**Conformers (calculated, gas phase, atoms numbered as in the SMILES, hydrogens last, ±0.4 kJ/mol)**

C1CCN[C@@H]2C[C@@H]3CCCCNC[C@H]3[C@H]2CC1:

conformer: shape | energy above the lowest (kJ/mol)
- 1: differs in other angles | 0.0
- 2: differs in other angles | 5.5
- 3: differs in other angles | 7.9
- 4: differs in other angles | 19.8
- 5: differs in other angles | 20.4

C=C[C@@H](O)O/C=C/Cl:

- 1: C1-C2-C3-O4 17°; C2-C3-O4-H13 53°; C2-C3-O5-C6 166°; C3-O5-C6-C7 11° | 0.0
- 2: C1-C2-C3-O4 -125°; C2-C3-O4-H13 51°; C2-C3-O5-C6 167°; C3-O5-C6-C7 12° | 0.7
- 3: C1-C2-C3-O4 18°; C2-C3-O4-H13 52°; C2-C3-O5-C6 171°; C3-O5-C6-C7 -168° | 2.1
- 4: C1-C2-C3-O4 -123°; C2-C3-O4-H13 51°; C2-C3-O5-C6 173°; C3-O5-C6-C7 -163° | 2.8
- 5: C1-C2-C3-O4 6°; C2-C3-O4-H13 -174°; C2-C3-O5-C6 -59°; C3-O5-C6-C7 171° | 4.3

C=C[C@@H](O)O/C=C\Cl:

- 1: C1-C2-C3-O4 -124°; C2-C3-O4-H13 50°; C2-C3-O5-C6 173°; C3-O5-C6-C7 -176° | 0.0
- 2: C1-C2-C3-O4 18°; C2-C3-O4-H13 53°; C2-C3-O5-C6 172°; C3-O5-C6-C7 -180° | 0.5
- 3: C1-C2-C3-O4 8°; C2-C3-O4-H13 -173°; C2-C3-O5-C6 -60°; C3-O5-C6-C7 175° | 2.7
- 4: C1-C2-C3-O4 132°; C2-C3-O4-H13 -174°; C2-C3-O5-C6 -62°; C3-O5-C6-C7 169° | 8.0
- 5: C1-C2-C3-O4 124°; C2-C3-O4-H13 -160°; C2-C3-O5-C6 171°; C3-O5-C6-C7 -3° | 11.0

C=Cc1cccnc1CC(C)=O:

- 1: C1-C2-C3-C4 32°; N7-C8-C9-C10 94°; C8-C9-C10-C11 -79° | 0.0
- 2: C1-C2-C3-C4 -25°; N7-C8-C9-C10 110°; C8-C9-C10-C11 -49° | 2.3
- 3: C1-C2-C3-C4 21°; N7-C8-C9-C10 -106°; C8-C9-C10-C11 66° | 3.0

COC(=O)/C=C(\C)B(O)O:

- 1: C1-O2-C3-O4 0°; O2-C3-C5-C6 177°; C5-C6-B8-O9 0°; C6-B8-O9-H18 180°; C6-B8-O10-H19 0° | 0.0
- 2: C1-O2-C3-O4 0°; O2-C3-C5-C6 176°; C5-C6-B8-O9 0°; C6-B8-O9-H18 0°; C6-B8-O10-H19 180° | 3.0
- 3: C1-O2-C3-O4 0°; O2-C3-C5-C6 6°; C5-C6-B8-O9 0°; C6-B8-O9-H18 0°; C6-B8-O10-H19 180° | 8.4

CC(=O)O[C@@H]1C[N@]1CC#N:

- 1: C1-C2-O4-C5 173°; C2-O4-C5-C6 -73°; C6-N7-C8-C9 -18° | 0.0
- 2: C1-C2-O4-C5 -177°; C2-O4-C5-C6 -99°; C6-N7-C8-C9 -152° | 3.9
- 3: C1-C2-O4-C5 -179°; C2-O4-C5-C6 -97°; C6-N7-C8-C9 85° | 4.7
- 4: C1-C2-O4-C5 5°; C2-O4-C5-C6 166°; C6-N7-C8-C9 -156° | 20.4
- 5: C1-C2-O4-C5 5°; C2-O4-C5-C6 158°; C6-N7-C8-C9 85° | 25.0